Computed conformers (gas phase, atoms numbered as in the SMILES, hydrogens last, ±0.4 kJ/mol):

C[C@H](C=O)O[C@@H]1CC[C@@H](P(C)C)CC1

conformer: shape | ΔE (kJ/mol)
- 1: C1-C2-C3-O4 93°; C1-C2-O5-C6 -170°; C2-O5-C6-C7 -157°; C8-C9-P10-C11 -53°; O5 on C6 equatorial; P10 on C9 equatorial | 0.0
- 2: C1-C2-C3-O4 87°; C1-C2-O5-C6 -152°; C2-O5-C6-C7 -66°; C8-C9-P10-C11 -50°; O5 on C6 equatorial; P10 on C9 equatorial | 0.8
- 3: C1-C2-C3-O4 93°; C1-C2-O5-C6 -148°; C2-O5-C6-C7 -71°; C8-C9-P10-C11 -167°; O5 on C6 axial; P10 on C9 axial | 1.9
- 4: C1-C2-C3-O4 -121°; C1-C2-O5-C6 -166°; C2-O5-C6-C7 -148°; C8-C9-P10-C11 -51°; O5 on C6 equatorial; P10 on C9 equatorial | 2.7
- 5: C1-C2-C3-O4 -116°; C1-C2-O5-C6 -138°; C2-O5-C6-C7 -74°; C8-C9-P10-C11 -169°; O5 on C6 axial; P10 on C9 axial | 6.9

Sc1cccc2cc(C3CC3)[nH]c12

- 1: H14-S1-C2-C3 -103°; C7-C8-C9-C10 -25° | 0.0
- 2: H14-S1-C2-C3 -104°; C7-C8-C9-C10 93° | 0.2

C=C(C)[C@H](O)C(=O)C[N+](=O)[O-]

- 1: C1-C2-C4-O5 -131°; C2-C4-O5-H18 -125°; C2-C4-C6-O7 124°; C4-C6-C8-N9 -42°; C6-C8-N9-O10 -39°; hydrogen bond O5-H···O7 2.01 Å | 0.0
- 2: C1-C2-C4-O5 16°; C2-C4-O5-H18 -173°; C2-C4-C6-O7 -87°; C4-C6-C8-N9 94°; C6-C8-N9-O10 154°; hydrogen bond O5-H···O11 2.09 Å | 2.4
- 3: C1-C2-C4-O5 -131°; C2-C4-O5-H18 -120°; C2-C4-C6-O7 118°; C4-C6-C8-N9 -87°; C6-C8-N9-O10 -115°; hydrogen bond O5-H···O7 2.03 Å | 4.9
- 4: C1-C2-C4-O5 112°; C2-C4-O5-H18 -95°; C2-C4-C6-O7 103°; C4-C6-C8-N9 163°; C6-C8-N9-O10 -77°; hydrogen bond O5-H···O7 2.15 Å | 7.4
- 5: C1-C2-C4-O5 1°; C2-C4-O5-H18 -53°; C2-C4-C6-O7 -89°; C4-C6-C8-N9 -53°; C6-C8-N9-O10 -86°; hydrogen bond O5-H···O11 2.03 Å | 9.0

COC[C@@H]1CC[C@@H](c2ccc(C#N)cc2)CC1

- 1: C1-O2-C3-C4 180°; O2-C3-C4-C5 -62°; C6-C7-C8-C9 -118°; C3 on C4 equatorial; C8 on C7 equatorial | 0.0
- 2: C1-O2-C3-C4 179°; O2-C3-C4-C5 62°; C6-C7-C8-C9 -120°; C3 on C4 equatorial; C8 on C7 equatorial | 0.8
- 3: C1-O2-C3-C4 -71°; O2-C3-C4-C5 -56°; C6-C7-C8-C9 62°; C3 on C4 equatorial; C8 on C7 equatorial | 4.6

C[P@H]C(C)=O

- 1: C1-P2-C3-C4 -155° | 0.0
- 2: C1-P2-C3-C4 44° | 7.6

CC[C@](O)(OC)B(O)O

- 1: C1-C2-C3-O4 60°; C2-C3-O4-H15 -55°; C2-C3-O5-C6 -172°; C2-C3-B7-O8 -117°; C3-B7-O8-H19 -2°; hydrogen bond O8-H···O4 2.11 Å | 0.0
- 2: C1-C2-C3-O4 180°; C2-C3-O4-H15 -46°; C2-C3-O5-C6 176°; C2-C3-B7-O8 -99°; C3-B7-O8-H19 -6°; hydrogen bond O8-H···O4 2.21 Å | 2.7
- 3: C1-C2-C3-O4 -66°; C2-C3-O4-H15 162°; C2-C3-O5-C6 56°; C2-C3-B7-O8 37°; C3-B7-O8-H19 176°; hydrogen bond O4-H···O9 2.26 Å | 24.1
- 4: C1-C2-C3-O4 170°; C2-C3-O4-H15 166°; C2-C3-O5-C6 59°; C2-C3-B7-O8 -153°; C3-B7-O8-H19 -178°; hydrogen bond O4-H···O8 2.23 Å | 27.1